**Computed effects of one substituent (gas phase, 298.15 K, ±2 kJ/mol)**

Bond dissociation enthalpy:

substituent: molecule; product; bond dissociation enthalpy (kJ/mol)
isopropyl: CC(C)CCCCc1ccccc1; [CH2]CC(C)C + [CH2]Cc1ccccc1; 374
bromo: BrCCCCc1ccccc1; [CH2]CBr + [CH2]Cc1ccccc1; 368
tert-butyl: CC(C)(C)CCCCc1ccccc1; [CH2]CC(C)(C)C + [CH2]Cc1ccccc1; 373
cyano: N#CCCCCc1ccccc1; [CH2]CC#N + [CH2]Cc1ccccc1; 383
formyl: O=CCCCCc1ccccc1; [CH2]CC=O + [CH2]Cc1ccccc1; 375
propynyl: CC#CCCCCc1ccccc1; [CH2]CC#CC + [CH2]Cc1ccccc1; 379
mercapto: SCCCCc1ccccc1; [CH2]CS + [CH2]Cc1ccccc1; 372
fluoro: FCCCCc1ccccc1; [CH2]CF + [CH2]Cc1ccccc1; 380
acetamido: CC(=O)NCCCCc1ccccc1; [CH2]CNC(C)=O + [CH2]Cc1ccccc1; 381
methoxy: COCCCCc1ccccc1; [CH2]COC + [CH2]Cc1ccccc1; 378
ethynyl: C#CCCCCc1ccccc1; C#CC[CH2] + [CH2]Cc1ccccc1; 380
methyl: CCCCCc1ccccc1; [CH2]CC + [CH2]Cc1ccccc1; 374

dimethylamino: CN(C)CNC(=O)OCC#N; CN(C)C[N]C(=O)OCC#N + [H]; 459
cyano: N#CCNC(=O)OCC#N; N#CC[N]C(=O)OCC#N + [H]; 464
bromo: N#CCOC(=O)NCBr; N#CCOC(=O)[N]CBr + [H]; 462
vinyl: C=CCNC(=O)OCC#N; C=CC[N]C(=O)OCC#N + [H]; 456
methoxycarbonyl: COC(=O)CNC(=O)OCC#N; COC(=O)C[N]C(=O)OCC#N + [H]; 461
amino: N#CCOC(=O)NCN; N#CCOC(=O)[N]CN + [H]; 459
benzyl: N#CCOC(=O)NCCc1ccccc1; N#CCOC(=O)[N]CCc1ccccc1 + [H]; 462
hydroxy: N#CCOC(=O)NCO; N#CCOC(=O)[N]CO + [H]; 462
methylthio: CSCNC(=O)OCC#N; CSC[N]C(=O)OCC#N + [H]; 452
methoxy: COCNC(=O)OCC#N; COC[N]C(=O)OCC#N + [H]; 463
mercapto: N#CCOC(=O)NCS; N#CCOC(=O)[N]CS + [H]; 455
fluoro: N#CCOC(=O)NCF; N#CCOC(=O)[N]CF + [H]; 467

Hydrogenation of the C=C bond with [H][H]:

substituent: molecule; product; reaction enthalpy (kJ/mol)
dimethylamino: COC(=O)C1C=C(N(C)C)C1; COC(=O)C1CC(N(C)C)C1; -110
H: COC(=O)C1C=CC1; COC(=O)C1CCC1; -140
2-furyl: COC(=O)C1C=C(c2ccco2)C1; COC(=O)C1CC(c2ccco2)C1; -121
phenoxy: COC(=O)C1C=C(Oc2ccccc2)C1; COC(=O)C1CC(Oc2ccccc2)C1; -132
4-fluorophenyl: COC(=O)C1C=C(c2ccc(F)cc2)C1; COC(=O)C1CC(c2ccc(F)cc2)C1; -120
4-chlorophenyl: COC(=O)C1C=C(c2ccc(Cl)cc2)C1; COC(=O)C1CC(c2ccc(Cl)cc2)C1; -121